Vibrations, computed (isolated molecules, harmonic)

**CC(C)(C)[C@@]1(Oc2nnon2)C[C@H](C(N)=O)CC[C@H]1CCO, C14H24N4O4**

Vibrational wavenumbers, cm⁻¹: 29, 33, 48, 58, 65, 84, 102, 112, 154, 165, 182, 192, 231, 244, 255, 269, 270, 294, 301, 309, 316, 343, 354, 369, 397, 402, 414, 417, 432, 444, 459, 504, 508, 538, 570, 583, 617, 633, 636, 687, 727, 752, 757, 774, 796, 816, 846, 888, 904, 917, 925, 947, 951, 954, 967, 971, 990, 1020, 1038, 1045, 1048, 1055, 1062, 1094, 1097, 1103, 1111, 1122, 1133, 1174, 1188, 1220, 1232, 1248, 1260, 1265, 1269, 1285, 1311, 1314, 1320, 1329, 1342, 1368, 1372, 1389, 1404, 1404, 1413, 1415, 1417, 1442, 1454, 1477, 1481, 1489, 1498, 1499, 1500, 1506, 1509, 1518, 1519, 1529, 1545, 1628, 1634, 1764, 3014, 3024, 3038, 3039, 3045, 3047, 3048, 3057, 3063, 3078, 3106, 3112, 3112, 3113, 3114, 3117, 3119, 3124, 3126, 3146, 3149, 3590, 3718, 3860
Zero-point energy: 245.5 kcal/mol
Entropy at 298.15 K (vibrations below 60 cm^-1 counted as 60): 635.0 J/(mol K)
Rotational constants (GHz): 0.325, 0.270, 0.240

**CN(Cc1ccccc1)N=O, C8H10N2O**

Vibrational wavenumbers, cm⁻¹: 26, 37, 74, 119, 200, 249, 306, 364, 382, 405, 410, 475, 594, 627, 707, 725, 777, 825, 863, 872, 926, 976, 992, 1010, 1019, 1049, 1066, 1104, 1133, 1174, 1195, 1200, 1232, 1317, 1347, 1355, 1370, 1392, 1447, 1473, 1481, 1492, 1504, 1515, 1534, 1637, 1655, 3050, 3054, 3113, 3126, 3164, 3172, 3176, 3189, 3200, 3210
Zero-point energy: 107.3 kcal/mol
Entropy at 298.15 K (vibrations below 60 cm^-1 counted as 60): 420.5 J/(mol K)
Rotational constants (GHz): 2.709, 0.624, 0.573

**CCc1cc(C(C)=O)ccc1S(N)(=O)=O, C10H13NO3S**

Vibrational wavenumbers, cm⁻¹: 42, 54, 76, 100, 126, 146, 162, 175, 198, 206, 236, 255, 285, 320, 347, 379, 417, 457, 476, 515, 524, 540, 558, 588, 626, 650, 664, 718, 757, 795, 849, 868, 897, 944, 975, 991, 1005, 1048, 1065, 1092, 1096, 1097, 1114, 1173, 1198, 1213, 1261, 1288, 1313, 1337, 1353, 1392, 1402, 1415, 1443, 1478, 1488, 1501, 1508, 1511, 1521, 1592, 1615, 1647, 1750, 3044, 3047, 3059, 3114, 3118, 3134, 3144, 3167, 3190, 3206, 3225, 3528, 3641
Zero-point energy: 139.3 kcal/mol
Entropy at 298.15 K (vibrations below 60 cm^-1 counted as 60): 515.7 J/(mol K)
Rotational constants (GHz): 1.030, 0.331, 0.271

**COc1nnnc2cc(SCc3nccs3)cc(CC(N)=O)c12, C14H13N5O2S2**

Vibrational wavenumbers, cm⁻¹: 14, 21, 29, 43, 63, 73, 92, 113, 122, 140, 160, 186, 200, 213, 234, 260, 270, 300, 307, 318, 324, 364, 433, 447, 489, 498, 502, 528, 541, 555, 579, 594, 614, 635, 641, 642, 678, 684, 702, 732, 765, 776, 790, 821, 876, 890, 891, 901, 902, 906, 908, 935, 961, 993, 995, 1072, 1079, 1105, 1127, 1131, 1170, 1184, 1193, 1199, 1219, 1236, 1260, 1276, 1293, 1308, 1325, 1352, 1373, 1375, 1402, 1442, 1460, 1473, 1477, 1492, 1493, 1508, 1515, 1543, 1557, 1607, 1627, 1636, 1764, 3062, 3070, 3101, 3120, 3160, 3165, 3177, 3202, 3204, 3246, 3267, 3587, 3732
Zero-point energy: 165.8 kcal/mol
Entropy at 298.15 K (vibrations below 60 cm^-1 counted as 60): 629.0 J/(mol K)
Rotational constants (GHz): 0.369, 0.166, 0.128

**CC[C@@H]([C@](C)(CO)c1ccc(F)nc1)S(N)(=O)=O, C11H17FN2O3S**

Vibrational wavenumbers, cm⁻¹: 31, 42, 63, 90, 103, 143, 171, 182, 188, 201, 226, 238, 253, 277, 295, 306, 324, 334, 366, 380, 404, 418, 437, 444, 480, 498, 515, 546, 567, 599, 608, 641, 650, 721, 739, 774, 811, 847, 864, 892, 913, 915, 954, 960, 980, 993, 1038, 1065, 1083, 1087, 1110, 1117, 1127, 1144, 1154, 1176, 1203, 1229, 1274, 1278, 1297, 1304, 1313, 1338, 1347, 1374, 1394, 1400, 1414, 1416, 1422, 1435, 1501, 1503, 1508, 1515, 1519, 1523, 1533, 1592, 1630, 1646, 3041, 3044, 3051, 3052, 3065, 3100, 3103, 3116, 3122, 3131, 3136, 3203, 3221, 3237, 3539, 3652, 3781
Zero-point energy: 178.7 kcal/mol
Entropy at 298.15 K (vibrations below 60 cm^-1 counted as 60): 561.8 J/(mol K)
Rotational constants (GHz): 0.590, 0.257, 0.252

**CC(C)[C@@H]1N[C@@H]1c1ccc(Cl)cc1, C11H14ClN**

Vibrational wavenumbers, cm⁻¹: 39, 47, 59, 121, 156, 210, 229, 243, 285, 295, 329, 338, 394, 417, 462, 483, 525, 578, 639, 665, 736, 781, 814, 843, 860, 900, 911, 933, 949, 969, 980, 988, 994, 1034, 1054, 1116, 1119, 1133, 1158, 1169, 1191, 1201, 1224, 1252, 1271, 1312, 1328, 1330, 1354, 1401, 1413, 1419, 1438, 1478, 1495, 1499, 1511, 1520, 1534, 1619, 1649, 3026, 3028, 3058, 3098, 3103, 3110, 3113, 3119, 3136, 3173, 3200, 3211, 3214, 3530
Zero-point energy: 142.3 kcal/mol
Entropy at 298.15 K (vibrations below 60 cm^-1 counted as 60): 468.1 J/(mol K)
Rotational constants (GHz): 1.472, 0.334, 0.321